## Calculated electron affinities of radicals (gas phase, 298.15 K, machine-learned potential, ±0.5 kcal/mol)

radical: anion; electron affinity (kcal/mol)
- COC(C)(C)[CH]C#N: COC(C)(C)[CH-]C#N; 42.3
- [CH2]C(=O)CC(C)(C)OC: [CH2-]C(=O)CC(C)(C)OC; 46.6
- COC(C)(C)[CH]C(C)=O: COC(C)(C)[CH-]C(C)=O; 47.5
- COC(C)(C)[CH]C(=O)O: COC(C)(C)[CH-]C(=O)O; 48.2
- COC(C)(C)[CH]C=O: COC(C)(C)[CH-]C=O; 48.7
- [CH2]S(=O)(=O)C(C)(C)CC(=O)OC: [CH2-]S(=O)(=O)C(C)(C)CC(=O)OC; 56.5
- COC(=O)[CH]C(C)(C)S(C)(=O)=O: COC(=O)[CH-]C(C)(C)S(C)(=O)=O; 57.1
- COC(C)(C)CC([O])=O: COC(C)(C)CC(=O)[O-]; 81.0